**Calculated conformers (gas phase, atoms numbered as in the SMILES, hydrogens last, ±0.004 eV)**

**CN[C@]1(Br)[C@@H](F)CO[C@H]2CN[C@@H](CN)[C@@]21Cl**

conformer	shape	relative energy (eV)
1	C1-N2-C3-Br4 63°; N11-C12-C13-N14 -163°; C12-C13-N14-H31 -95°; N2 on C3 axial; Br4 on C3 equatorial; F6 on C5 axial; C10 on C9 equatorial; C12 on C15 equatorial; Cl16 on C15 axial	0.000
2	C1-N2-C3-Br4 63°; N11-C12-C13-N14 -163°; C12-C13-N14-H31 -93°; N2 on C3 axial; Br4 on C3 equatorial; F6 on C5 axial; C10 on C9 equatorial; C12 on C15 equatorial; Cl16 on C15 axial	0.091
3	C1-N2-C3-Br4 62°; N11-C12-C13-N14 43°; C12-C13-N14-H31 -161°; N2 on C3 axial; Br4 on C3 equatorial; F6 on C5 axial; C10 on C9 equatorial; C12 on C15 equatorial; Cl16 on C15 axial; hydrogen bond N11-H···N14 2.22 Å	0.120
4	C1-N2-C3-Br4 62°; N11-C12-C13-N14 -58°; C12-C13-N14-H31 -169°; N2 on C3 axial; Br4 on C3 equatorial; F6 on C5 axial; C10 on C9 equatorial; C12 on C15 equatorial; Cl16 on C15 axial	0.143

**CN[C@]1(Br)CCS[C@]1(CCCc1ccccc1)B(O)OC(C)=O**

conformer	shape	relative energy (eV)
1	C1-N2-C3-Br4 63°; S7-C8-C9-C10 177°; C8-C9-C10-C11 170°; C9-C10-C11-C12 178°; C10-C11-C12-C13 86°; hydrogen bond O19-H···O23 1.83 Å	0.000
2	C1-N2-C3-Br4 65°; S7-C8-C9-C10 -179°; C8-C9-C10-C11 169°; C9-C10-C11-C12 62°; C10-C11-C12-C13 -103°; hydrogen bond O19-H···O23 1.85 Å	0.042
3	C1-N2-C3-Br4 64°; S7-C8-C9-C10 -59°; C8-C9-C10-C11 -177°; C9-C10-C11-C12 -60°; C10-C11-C12-C13 -70°; hydrogen bond O19-H···O23 1.85 Å	0.052